# Calculated conformers (isolated molecules, atoms numbered as in the SMILES, hydrogens last, machine-learned potential, ±0.4 kJ/mol)

## O=C(O)CCC(=O)CS

conformer: shape | relative energy (kJ/mol)
- 1: O1-C2-O3-H10 1°; O1-C2-C4-C5 3°; C2-C4-C5-C6 -64°; C4-C5-C6-O7 -43°; C5-C6-C8-S9 63° | 0.0
- 2: O1-C2-O3-H10 1°; O1-C2-C4-C5 -2°; C2-C4-C5-C6 -65°; C4-C5-C6-O7 -31°; C5-C6-C8-S9 167° | 1.6
- 3: O1-C2-O3-H10 -1°; O1-C2-C4-C5 8°; C2-C4-C5-C6 65°; C4-C5-C6-O7 23°; C5-C6-C8-S9 -163° | 1.7
- 4: O1-C2-O3-H10 1°; O1-C2-C4-C5 0°; C2-C4-C5-C6 -65°; C4-C5-C6-O7 -35°; C5-C6-C8-S9 60° | 4.6
- 5: O1-C2-O3-H10 0°; O1-C2-C4-C5 5°; C2-C4-C5-C6 -175°; C4-C5-C6-O7 11°; C5-C6-C8-S9 83° | 4.7

## C[S@@](=O)COC(=S)C[Si](C)(C)C

- 1: C1-S2-C4-O5 173°; S2-C4-O5-C6 -82°; C4-O5-C6-S7 -5°; O5-C6-C8-Si9 -81°; C6-C8-Si9-C10 -171° | 0.0
- 2: C1-S2-C4-O5 72°; S2-C4-O5-C6 88°; C4-O5-C6-S7 0°; O5-C6-C8-Si9 95°; C6-C8-Si9-C10 -50° | 4.3
- 3: C1-S2-C4-O5 -54°; S2-C4-O5-C6 -161°; C4-O5-C6-S7 -4°; O5-C6-C8-Si9 -77°; C6-C8-Si9-C10 -164° | 4.3
- 4: C1-S2-C4-O5 177°; S2-C4-O5-C6 168°; C4-O5-C6-S7 4°; O5-C6-C8-Si9 83°; C6-C8-Si9-C10 177° | 5.2
- 5: C1-S2-C4-O5 178°; S2-C4-O5-C6 174°; C4-O5-C6-S7 4°; O5-C6-C8-Si9 89°; C6-C8-Si9-C10 -49° | 5.7

## C#CN1CC[C@@]2(OC)NCN(C(=O)O)[C@@]2(C(=O)O)CO1

- 1: C5-C6-O7-C8 66°; C10-N11-C12-O13 178°; N11-C12-O14-H32 179°; N11-C15-C16-O17 167°; C15-C16-O18-H33 -179° | 0.0
- 2: C5-C6-O7-C8 67°; C10-N11-C12-O13 0°; N11-C12-O14-H32 179°; N11-C15-C16-O17 167°; C15-C16-O18-H33 -178° | 3.7
- 3: C5-C6-O7-C8 157°; C10-N11-C12-O13 174°; N11-C12-O14-H32 180°; N11-C15-C16-O17 -14°; C15-C16-O18-H33 177° | 20.1
- 4: C5-C6-O7-C8 65°; C10-N11-C12-O13 173°; N11-C12-O14-H32 180°; N11-C15-C16-O17 167°; C15-C16-O18-H33 -180° | 20.5
- 5: C5-C6-O7-C8 54°; C10-N11-C12-O13 174°; N11-C12-O14-H32 -179°; N11-C15-C16-O17 151°; C15-C16-O18-H33 179° | 22.9

## SN1CCO[C@@H](Cc2ccccc2)C1

- 1: H15-S1-N2-C3 65°; O5-C6-C7-C8 -167°; C6-C7-C8-C9 -98°; S1 on N2 equatorial; C7 on C6 axial | 0.0
- 2: H15-S1-N2-C3 66°; O5-C6-C7-C8 69°; C6-C7-C8-C9 -73°; S1 on N2 axial; C7 on C6 equatorial | 6.3
- 3: H15-S1-N2-C3 -117°; O5-C6-C7-C8 69°; C6-C7-C8-C9 103°; S1 on N2 axial; C7 on C6 equatorial | 11.6
- 4: H15-S1-N2-C3 -67°; O5-C6-C7-C8 -165°; C6-C7-C8-C9 -100°; S1 on N2 axial; C7 on C6 axial | 18.3